Enthalpies of isomers (calculated, gas phase, 298.15 K)

C6H9NO5 (±0.5 kcal/mol)

isomer	relative enthalpy (kcal/mol)
CC(=O)NCC(=O)OOC(C)=O	46.9
CC(=O)OCC(=O)OC(=O)CN	2.8
CC(=O)[C@H](N)C(=O)OCC(=O)O	0.0

C12H23NO (±0.6 kcal/mol)

isomer	relative enthalpy (kcal/mol)
CC[C@H]1C[C@@](C)(NC)[C@]2(OC)CC[C@H]12	48.3
CN[C@H]1CCCO[C@H]1CC1CCCC1	29.6
O[C@H](C1CCCCC1)[C@H]1CCCNC1	14.4
CC(=O)N1C[C@H](C(C)(C)C)CC[C@@H]1C	0.0

C10H15ClN4O (±0.3 kcal/mol)

isomer	relative enthalpy (kcal/mol)
N[C@H]1CCC[C@@H](Cl)[C@@H]1C(=O)Nc1ccn[nH]1	1.4
N[C@H]1CCC[C@@H](Cl)[C@H]1C(=O)Nc1ccn[nH]1	1.0
N[C@H]1CCC[C@H](Cl)[C@@H]1C(=O)Nc1ccn[nH]1	0.4
N[C@H]1CCC[C@H](Cl)[C@H]1C(=O)Nc1ccn[nH]1	0.0

C7H11NO3 (±0.2 kcal/mol)

isomer	relative enthalpy (kcal/mol)
CC(=O)[C@H]1CO[C@H](C(N)=O)C1	1.0
CC(=O)[C@H]1CO[C@@H](C(N)=O)C1	0.0

C16H23NO2S (±0.3 kcal/mol)

isomer	relative enthalpy (kcal/mol)
O=S(=O)(Nc1ccccc1)[C@H]1CC[C@H]2CCCC[C@H]2C1	8.5
O=S(=O)(Nc1ccccc1)[C@H]1CC[C@@H]2CCCC[C@@H]2C1	2.3
O=S(=O)(Nc1ccccc1)[C@H]1CC[C@H]2CCCC[C@@H]2C1	1.7
O=S(=O)(Nc1ccccc1)[C@H]1CC[C@@H]2CCCC[C@H]2C1	0.0

C10H12N2 (±0.2 kcal/mol)

isomer	relative enthalpy (kcal/mol)
C#C[C@H]1CC[C@H]2CN(C#N)[C@@H]2C1	8.4
C#C[C@H]1CC[C@@H]2CN(C#N)[C@H]2C1	8.4
C#C[C@H]1CC[C@H]2CN(C#N)[C@H]2C1	1.5
C#C[C@H]1CC[C@@H]2CN(C#N)[C@@H]2C1	0.0